**Isomers of C6H11NO2, computed (gas phase, 298.15 K, ±0.4 kcal/mol)**

isomer	relative enthalpy (kcal/mol)
C=CCCC(=N)OCO	15.0
CCC(=N)OC[C@@H]1CO1	32.9
C=CCOC(=O)NCC	0.0
C=C(C)CC(=N)OCO	11.1
C=CCOC(=N)CCO	22.6
CCOC(=N)CC(C)=O	2.9
C=CCOC(=N)COC	33.9
CC(=N)OCCC(C)=O	1.6
N=C(CO)OCC1CC1	29.0
COC(=O)NCC1CC1	7.0
CNC(=O)OCC1CC1	6.3
CCOC(=N)C[C@@H]1CO1	31.7